## Conformers, calculated (isolated molecules, atoms numbered as in the SMILES, hydrogens last, machine-learned potential, ±0.4 kJ/mol)

### C=C[C@H]1C[C@H](c2ccccc2)CO1

conformer: shape, energy above the lowest (kJ/mol)
1: C1-C2-C3-C4 117°; C4-C5-C6-C7 92°, 0.00
2: C1-C2-C3-C4 -113°; C4-C5-C6-C7 -58°, 0.07
3: C1-C2-C3-C4 -114°; C4-C5-C6-C7 -88°, 0.69
4: C1-C2-C3-C4 115°; C4-C5-C6-C7 127°, 1.10
5: C1-C2-C3-C4 -114°; C4-C5-C6-C7 18°, 3.85

### C=C[C@H]1C[C@@H](c2ccccc2)CO1

1: C1-C2-C3-C4 120°; C4-C5-C6-C7 60°, 0.00
2: C1-C2-C3-C4 118°; C4-C5-C6-C7 -124°, 0.26
3: C1-C2-C3-C4 -116°; C4-C5-C6-C7 -116°, 0.73
4: C1-C2-C3-C4 -115°; C4-C5-C6-C7 -123°, 0.82
5: C1-C2-C3-C4 116°; C4-C5-C6-C7 -18°, 3.75

### O=C(c1cncs1)c1csc2c(S)c(C(F)(F)F)ncc12

1: O1-C2-C3-C4 -158°; O1-C2-C8-C9 -150°; C11-C12-S13-H25 -164°; C12-C14-C15-F16 -60°, 0.00
2: O1-C2-C3-C4 18°; O1-C2-C8-C9 -151°; C11-C12-S13-H25 168°; C12-C14-C15-F16 -179°, 5.25
3: O1-C2-C3-C4 -18°; O1-C2-C8-C9 152°; C11-C12-S13-H25 -35°; C12-C14-C15-F16 168°, 6.90
4: O1-C2-C3-C4 -161°; O1-C2-C8-C9 40°; C11-C12-S13-H25 -166°; C12-C14-C15-F16 -60°, 7.49
5: O1-C2-C3-C4 161°; O1-C2-C8-C9 -39°; C11-C12-S13-H25 -173°; C12-C14-C15-F16 180°, 7.65

### C[C@H](CS(N)(=O)=O)[C@]12CC[C@H]1CCNC2

1: C1-C2-C3-S4 69°; C2-C3-S4-N5 173°; C3-S4-N5-H22 120°; C1-C2-C8-C9 -63°, 0.00
2: C1-C2-C3-S4 91°; C2-C3-S4-N5 -177°; C3-S4-N5-H22 117°; C1-C2-C8-C9 74°; C2 on C8 axial; C9 on C8 axial; C10 on C11 axial, 5.10
3: C1-C2-C3-S4 -58°; C2-C3-S4-N5 -102°; C3-S4-N5-H22 58°; C1-C2-C8-C9 -64°; hydrogen bond N5-H···N14 1.91 Å, 7.29
4: C1-C2-C3-S4 70°; C2-C3-S4-N5 172°; C3-S4-N5-H22 -115°; C1-C2-C8-C9 -63°; C2 on C8 axial; C9 on C8 axial; C10 on C11 axial, 8.39
5: C1-C2-C3-S4 89°; C2-C3-S4-N5 65°; C3-S4-N5-H22 114°; C1-C2-C8-C9 -73°, 11.98